Tautomers (computed, gas phase, 298.15 K, machine-learned potential, ±0.02 eV):

| tautomer A | tautomer B | ΔH (A to B) (eV) | ΔG (A to B) (eV) |
| --- | --- | --- | --- |
| NCc1cccc(S(=O)(=O)NC[N+](=O)[O-])c1 | NCc1cccc(S(=O)(=O)NC=[N+]([O-])O)c1 | 0.480 | 0.553 |
| CN(CCc1ccccc1)C(=O)CCl | CN(CCc1ccccc1)C(O)=CCl | 0.897 | 0.919 |
| CC(C)c1ccc2cc(O)oc2c1 | CC(C)c1ccc2c(c1)OC(=O)C2 | -0.619 | -0.614 |
| CN(CBr)C(=O)CC1CC1 | CN(CBr)C(O)=CC1CC1 | 0.815 | 0.849 |
| Nc1ccc(F)cn1 | N=c1ccc(F)c[nH]1 | 0.706 | 0.701 |
| CSC1CC(C(=O)O)CCC1=O | CSC1=C(O)CCC(C(=O)O)C1 | 0.172 | 0.188 |
| CSC1CC(C(=O)O)CCC1=O | CSC1CC(=C(O)O)CC=C1O | 1.445 | 1.438 |
| CSC1CC(C(=O)O)CCC1=O | CSC1CC(=C(O)O)CCC1=O | 1.120 | 1.119 |
| CSC1CC(C(=O)O)CCC1=O | CSC1=C(O)CCC(=C(O)O)C1 | 1.301 | 1.282 |
| CC(C)(C)C1CC(C=O)CCC1=O | CC(C)(C)C1CC(C=O)CC=C1O | 0.474 | 0.472 |
| CC(C)(C)C1CC(C=O)CCC1=O | CC(C)(C)C1CC(=CO)CC=C1O | 0.790 | 0.781 |
| CC(C)(C)C1CC(C=O)CCC1=O | CC(C)(C)C1=C(O)CCC(C=O)C1 | 0.479 | 0.468 |
| CC(C)(C)C1CC(C=O)CCC1=O | CC(C)(C)C1CC(=CO)CCC1=O | 0.334 | 0.332 |
| CS(=O)(=O)CNC(=O)OCC=O | CS(=O)(=O)CN=C(O)OC=CO | 1.059 | 1.074 |
| CS(=O)(=O)CNC(=O)OCC=O | CS(=O)(=O)CN=C(O)OCC=O | 0.719 | 0.756 |
| CS(=O)(=O)CNC(=O)OCC=O | CS(=O)(=O)CNC(=O)OC=CO | 0.376 | 0.347 |
| CP(C)C(CC=O)CC(N)=O | CP(C)C(CC=O)CC(=N)O | 0.607 | 0.596 |
| CP(C)C(CC=O)CC(N)=O | CP(C)C(C=C(N)O)CC=O | 0.971 | 0.947 |
| CP(C)C(CC=O)CC(N)=O | CP(C)C(C=CO)C=C(N)O | 1.398 | 1.344 |
| CP(C)C(CC=O)CC(N)=O | CP(C)C(C=CO)CC(N)=O | 0.268 | 0.265 |
| CCc1csc(Cc2ccccc2)n1 | CCC1=CSC(=Cc2ccccc2)N1 | 0.748 | 0.743 |
| CC(=O)C1CCCC1N[N+](=O)[O-] | CC(O)=C1CCCC1N[N+](=O)[O-] | 0.356 | 0.354 |
| CC(=O)C1CCCC1N[N+](=O)[O-] | C=C(O)C1CCCC1N[N+](=O)[O-] | 0.487 | 0.504 |
| CC(CC(N)=O)C(C)(C)C | CC(CC(=N)O)C(C)(C)C | 0.496 | 0.531 |
| CC(CC(N)=O)C(C)(C)C | CC(C=C(N)O)C(C)(C)C | 0.972 | 1.004 |